Computed conformers of N#C[C@H](O)/C=C/C(=O)O (isolated molecules, atoms numbered as in the SMILES, hydrogens last, ±0.1 kcal/mol)

conformer	shape	relative energy (kcal/mol)
1	C2-C3-O4-H11 -65°; C2-C3-C5-C6 2°; C5-C6-C7-O8 -179°; C6-C7-O9-H14 180°	0.00
2	C2-C3-O4-H11 -56°; C2-C3-C5-C6 131°; C5-C6-C7-O8 -2°; C6-C7-O9-H14 -180°	0.07
3	C2-C3-O4-H11 58°; C2-C3-C5-C6 123°; C5-C6-C7-O8 -2°; C6-C7-O9-H14 -180°	0.07
4	C2-C3-O4-H11 -57°; C2-C3-C5-C6 131°; C5-C6-C7-O8 179°; C6-C7-O9-H14 180°	0.34
5	C2-C3-O4-H11 57°; C2-C3-C5-C6 123°; C5-C6-C7-O8 179°; C6-C7-O9-H14 179°	0.45